Interaction energies (calculated, isolated molecules, molecules kept rigid in the shapes that they have in contact, zero with the same shapes far apart, machine-learned potential, ±0.1 kcal/mol):

C1CCOC1 and ClC(Cl)Cl, C···Cl:

distance (Å)	interaction energy (kcal/mol)
3.37	-3.1
3.57	-5.9
3.77	-6.5
3.97	-6.2
4.17	-5.4
4.47	-4.1
4.77	-3.1
5.27	-1.8
5.77	-1.1
6.77	-0.5
7.77	-0.2
9.77	-0.1

CC(=O)[O-] and O=CC=O, O···C:

distance (Å)	interaction energy (kcal/mol)
1.97	-17.4
2.17	-23.4
2.37	-24.9
2.57	-24.0
2.77	-22.1
3.07	-18.6
3.37	-15.4
3.87	-11.3
4.37	-8.4
5.37	-4.9
6.37	-3.1
8.37	-1.6

CC#CCCBr and C=O, C···C:

distance (Å)	interaction energy (kcal/mol)
2.69	-1.3
2.89	-3.1
3.09	-3.5
3.29	-3.3
3.49	-2.8
3.79	-2.1
4.09	-1.4
4.59	-0.8
5.09	-0.4
6.09	-0.1
7.09	0.0
9.09	0.0

O=[N+]([O-])[C@@H]1CO1 and OC=O, O···H:

distance (Å)	interaction energy (kcal/mol)
1.44	-2.6
1.64	-8.1
1.84	-9.3
2.04	-8.7
2.24	-7.4
2.54	-5.6
2.84	-4.1
3.34	-2.4
3.84	-1.5
4.84	-0.7
5.84	-0.3
7.84	-0.1

[SiH4] and c1ccc2[nH]ccc2c1, Si···C:

distance (Å)	interaction energy (kcal/mol)
3.03	-1.4
3.23	-3.1
3.43	-3.5
3.63	-3.3
3.83	-2.9
4.13	-2.2
4.43	-1.6
4.93	-0.9
5.43	-0.5
6.43	-0.2
7.43	-0.1
9.43	0.0

S/C=C/CS and c1cnc[nH]1, S···N:

distance (Å)	interaction energy (kcal/mol)
3.09	-4.8
3.29	-7.2
3.49	-7.8
3.69	-7.5
3.89	-6.7
4.19	-5.5
4.49	-4.3
4.99	-2.9
5.49	-1.9
6.49	-0.9
7.49	-0.4
9.49	-0.2